## Deprotonation enthalpies, calculated (isolated molecules, 298.15 K, from a machine-learned potential, ±2 kJ/mol)

### CC(=O)OCC(N)CS

ion formed: atom | deprotonation enthalpy (kJ/mol)
CC(=O)OCC(N)C[S-]: S | 1446
[CH2-]C(=O)OCC(N)CS: C | 1532

### C=Cc1cccc(OCS)c1

C=Cc1cccc(OC[S-])c1: S | 1427

### OCCc1nnco1

[O-]CCc1nnco1: O | 1539

### CSCC#CCC#N

CSCC#C[CH-]C#N: C | 1449

### CC(=O)NCNC(=O)C[N+](=O)[O-]

CC(=O)NCNC(=O)[CH-][N+](=O)[O-]: C | 1365
CC(=O)NC[N-]C(=O)C[N+](=O)[O-]: N | 1409
CC(=O)[N-]CNC(=O)C[N+](=O)[O-]: N | 1435
[CH2-]C(=O)NCNC(=O)C[N+](=O)[O-]: C | 1508

### C#CC(C)(C)CC(F)(F)F

[C-]#CC(C)(C)CC(F)(F)F: C | 1557